Calculated bonds broken and formed (isolated molecules, 298.15 K, bond dissociation enthalpies in kcal/mol, machine-learned potential, ±0.6 kcal/mol)

FC(F)Cc1ncns1 + Cl -> FC(F)Cc1nc(Cl)ns1 + [H][H]: ΔH 17.0 kcal/mol
  broken: C-H in FC(F)Cc1ncns1 113.8, Cl-H in Cl 103.0
  formed: C-Cl in FC(F)Cc1nc(Cl)ns1 95.7, H-H in [H][H] 104.1

CC(C)(C)CC(=NO)[Si](C)(C)C + C -> CN=C(CC(C)(C)C)[Si](C)(C)C + O: ΔH -20.8 kcal/mol
  broken: N-O in CC(C)(C)CC(=NO)[Si](C)(C)C 57.0, C-H in C 104.7
  formed: N-C in CN=C(CC(C)(C)C)[Si](C)(C)C 63.9, O-H in O 118.6

COC1CCC=C1[N+](=O)[O-] + Cl -> COC1CC(Cl)C=C1[N+](=O)[O-] + [H][H]: ΔH 15.9 kcal/mol
  broken: C-H in COC1CCC=C1[N+](=O)[O-] 83.0, Cl-H in Cl 103.0
  formed: C-Cl in COC1CC(Cl)C=C1[N+](=O)[O-] 66.0, H-H in [H][H] 104.1

CCC1CC(=O)N(C(=O)OC)C1 + Cl -> COC(=O)N1CC(CCCl)CC1=O + [H][H]: ΔH 15.8 kcal/mol
  broken: C-H in CCC1CC(=O)N(C(=O)OC)C1 101.8, Cl-H in Cl 103.0
  formed: C-Cl in COC(=O)N1CC(CCCl)CC1=O 84.9, H-H in [H][H] 104.1

CC(=O)NN1CCN(S(C)(=O)=O)CC1 + Br -> CC(=O)Br + CS(=O)(=O)N1CCN(N)CC1: ΔH 11.6 kcal/mol
  broken: C-N in CC(=O)NN1CCN(S(C)(=O)=O)CC1 76.2, Br-H in Br 87.2
  formed: C-Br in CC(=O)Br 69.3, N-H in CS(=O)(=O)N1CCN(N)CC1 82.5